Conformers, calculated (isolated molecules, atoms numbered as in the SMILES, hydrogens last, from a machine-learned potential, ±0.4 kJ/mol)

**C[C@H](Br)CCCCl**

{"conformer": "1", "shape": "C1-C2-C4-C5 179°; C2-C4-C5-C6 51°; C4-C5-C6-Cl7 57°", "energy_above_the_lowest_kj_per_mol": 0.0}
{"conformer": "2", "shape": "C1-C2-C4-C5 -175°; C2-C4-C5-C6 -179°; C4-C5-C6-Cl7 -64°", "energy_above_the_lowest_kj_per_mol": 1.8}
{"conformer": "3", "shape": "C1-C2-C4-C5 56°; C2-C4-C5-C6 173°; C4-C5-C6-Cl7 64°", "energy_above_the_lowest_kj_per_mol": 4.7}
{"conformer": "4", "shape": "C1-C2-C4-C5 -173°; C2-C4-C5-C6 -180°; C4-C5-C6-Cl7 -177°", "energy_above_the_lowest_kj_per_mol": 5.4}
{"conformer": "5", "shape": "C1-C2-C4-C5 179°; C2-C4-C5-C6 57°; C4-C5-C6-Cl7 175°", "energy_above_the_lowest_kj_per_mol": 6.4}

**C[C@H](Br)CCOC(F)(F)F**

{"conformer": "1", "shape": "C1-C2-C4-C5 -174°; C2-C4-C5-O6 61°; C4-C5-O6-C7 -178°; C5-O6-C7-F8 180°", "energy_above_the_lowest_kj_per_mol": 0.0}
{"conformer": "2", "shape": "C1-C2-C4-C5 -174°; C2-C4-C5-O6 59°; C4-C5-O6-C7 102°; C5-O6-C7-F8 -176°", "energy_above_the_lowest_kj_per_mol": 3.4}
{"conformer": "3", "shape": "C1-C2-C4-C5 -176°; C2-C4-C5-O6 175°; C4-C5-O6-C7 -179°; C5-O6-C7-F8 -179°", "energy_above_the_lowest_kj_per_mol": 4.5}
{"conformer": "4", "shape": "C1-C2-C4-C5 -59°; C2-C4-C5-O6 -57°; C4-C5-O6-C7 179°; C5-O6-C7-F8 -180°", "energy_above_the_lowest_kj_per_mol": 4.7}
{"conformer": "5", "shape": "C1-C2-C4-C5 57°; C2-C4-C5-O6 -78°; C4-C5-O6-C7 179°; C5-O6-C7-F8 -60°", "energy_above_the_lowest_kj_per_mol": 6.9}

**CC(C)(C)[C@H](Br)CCC(F)(F)F**

{"conformer": "1", "shape": "C1-C2-C5-Br6 67°; C2-C5-C7-C8 -168°; C5-C7-C8-C9 176°; C7-C8-C9-F10 -179°", "energy_above_the_lowest_kj_per_mol": 0.0}
{"conformer": "2", "shape": "C1-C2-C5-Br6 67°; C2-C5-C7-C8 -169°; C5-C7-C8-C9 78°; C7-C8-C9-F10 176°", "energy_above_the_lowest_kj_per_mol": 2.3}
{"conformer": "3", "shape": "C1-C2-C5-Br6 -69°; C2-C5-C7-C8 62°; C5-C7-C8-C9 169°; C7-C8-C9-F10 177°", "energy_above_the_lowest_kj_per_mol": 9.3}
{"conformer": "4", "shape": "C1-C2-C5-Br6 -179°; C2-C5-C7-C8 -102°; C5-C7-C8-C9 178°; C7-C8-C9-F10 -61°", "energy_above_the_lowest_kj_per_mol": 12.9}
{"conformer": "5", "shape": "C1-C2-C5-Br6 -61°; C2-C5-C7-C8 -98°; C5-C7-C8-C9 -81°; C7-C8-C9-F10 -60°", "energy_above_the_lowest_kj_per_mol": 16.7}

**CC(C)(C)[C@H](Br)CCF**

{"conformer": "1", "shape": "C1-C2-C5-Br6 -173°; C2-C5-C7-C8 -165°; C5-C7-C8-F9 62°", "energy_above_the_lowest_kj_per_mol": 0.0}
{"conformer": "2", "shape": "C1-C2-C5-Br6 -56°; C2-C5-C7-C8 -168°; C5-C7-C8-F9 175°", "energy_above_the_lowest_kj_per_mol": 4.3}
{"conformer": "3", "shape": "C1-C2-C5-Br6 -67°; C2-C5-C7-C8 63°; C5-C7-C8-F9 -85°", "energy_above_the_lowest_kj_per_mol": 10.9}
{"conformer": "4", "shape": "C1-C2-C5-Br6 -60°; C2-C5-C7-C8 -109°; C5-C7-C8-F9 178°", "energy_above_the_lowest_kj_per_mol": 15.6}
{"conformer": "5", "shape": "C1-C2-C5-Br6 -55°; C2-C5-C7-C8 -153°; C5-C7-C8-F9 -69°", "energy_above_the_lowest_kj_per_mol": 16.3}

**CC(C)(C)[C@H](Br)CCc1ccc(C#N)cc1**

{"conformer": "1", "shape": "C1-C2-C5-Br6 -173°; C2-C5-C7-C8 -169°; C5-C7-C8-C9 59°; C7-C8-C9-C10 -104°", "energy_above_the_lowest_kj_per_mol": 0.0}
{"conformer": "2", "shape": "C1-C2-C5-Br6 66°; C2-C5-C7-C8 -167°; C5-C7-C8-C9 179°; C7-C8-C9-C10 -90°", "energy_above_the_lowest_kj_per_mol": 4.4}
{"conformer": "3", "shape": "C1-C2-C5-Br6 174°; C2-C5-C7-C8 61°; C5-C7-C8-C9 167°; C7-C8-C9-C10 94°", "energy_above_the_lowest_kj_per_mol": 13.0}
{"conformer": "4", "shape": "C1-C2-C5-Br6 -54°; C2-C5-C7-C8 -148°; C5-C7-C8-C9 -66°; C7-C8-C9-C10 -72°", "energy_above_the_lowest_kj_per_mol": 14.7}

**CC(C)(C)[C@H](Br)CCc1ccccc1**

{"conformer": "1", "shape": "C1-C2-C5-Br6 -175°; C2-C5-C7-C8 -169°; C5-C7-C8-C9 58°; C7-C8-C9-C10 -103°", "energy_above_the_lowest_kj_per_mol": 0.0}
{"conformer": "2", "shape": "C1-C2-C5-Br6 -56°; C2-C5-C7-C8 -167°; C5-C7-C8-C9 178°; C7-C8-C9-C10 -89°", "energy_above_the_lowest_kj_per_mol": 4.7}
{"conformer": "3", "shape": "C1-C2-C5-Br6 -175°; C2-C5-C7-C8 -168°; C5-C7-C8-C9 173°; C7-C8-C9-C10 11°", "energy_above_the_lowest_kj_per_mol": 10.5}